Calculated vibrations (isolated molecules, harmonic)

**CCOC(=O)[C@H](O)C(C)=O, C6H10O4**

Harmonic vibrations (cm^-1): 29, 59, 77, 108, 118, 155, 195, 265, 291, 309, 369, 400, 438, 499, 520, 642, 672, 759, 815, 856, 885, 969, 989, 1052, 1080, 1146, 1165, 1188, 1206, 1255, 1306, 1328, 1341, 1404, 1409, 1432, 1438, 1477, 1482, 1496, 1508, 1526, 1772, 1780, 3050, 3055, 3064, 3071, 3116, 3127, 3136, 3147, 3172, 3706
Zero-point energy: 423.8 kJ/mol
Entropy at 298.15 K (vibrations below 60 cm^-1 counted as 60): 442.6 J/(mol K)
Rotational constants (GHz): 2.139, 0.808, 0.721

**NCc1ccnc(COC(=O)O)c1, C8H10N2O3**

Harmonic vibrations (cm^-1): 21, 36, 50, 83, 157, 166, 202, 212, 249, 261, 342, 425, 441, 521, 554, 574, 579, 621, 686, 739, 776, 806, 836, 869, 914, 939, 991, 993, 1003, 1012, 1036, 1093, 1108, 1127, 1181, 1193, 1229, 1255, 1262, 1293, 1312, 1341, 1391, 1411, 1447, 1464, 1503, 1505, 1518, 1616, 1655, 1663, 1826, 2999, 3060, 3076, 3126, 3175, 3205, 3220, 3510, 3600, 3821
Zero-point energy: 480.2 kJ/mol
Entropy at 298.15 K (vibrations below 60 cm^-1 counted as 60): 465.4 J/(mol K)
Rotational constants (GHz): 1.673, 0.367, 0.303

**CS(=O)(=O)CC(=O)/N=C/N, C4H8N2O3S**

Harmonic vibrations (cm^-1): 34, 53, 102, 155, 181, 199, 214, 258, 282, 312, 357, 400, 453, 494, 511, 631, 647, 706, 743, 826, 908, 942, 983, 992, 1044, 1071, 1138, 1188, 1240, 1302, 1342, 1355, 1378, 1409, 1446, 1458, 1469, 1623, 1684, 1733, 3064, 3091, 3124, 3165, 3171, 3184, 3611, 3754
Zero-point energy: 355.5 kJ/mol
Entropy at 298.15 K (vibrations below 60 cm^-1 counted as 60): 435.0 J/(mol K)
Rotational constants (GHz): 2.457, 0.654, 0.608

**CC(=O)C[C@H](C[SiH3])OC(C)=O, C7H14O3Si**

Harmonic vibrations (cm^-1): 22, 45, 52, 67, 73, 87, 100, 126, 165, 189, 214, 285, 304, 394, 453, 470, 476, 544, 591, 613, 627, 664, 759, 812, 838, 860, 939, 947, 953, 963, 976, 984, 1001, 1049, 1073, 1092, 1135, 1174, 1202, 1243, 1276, 1282, 1341, 1382, 1397, 1409, 1418, 1453, 1457, 1475, 1480, 1487, 1487, 1772, 1797, 2245, 2251, 2258, 3037, 3037, 3046, 3065, 3082, 3099, 3110, 3117, 3140, 3164, 3181
Zero-point energy: 522.2 kJ/mol
Entropy at 298.15 K (vibrations below 60 cm^-1 counted as 60): 509.8 J/(mol K)
Rotational constants (GHz): 1.024, 0.654, 0.441

**C#CCC(=O)CCC(=O)F, C7H7FO2**

Harmonic vibrations (cm^-1): 28, 47, 58, 89, 123, 237, 277, 318, 320, 432, 472, 516, 532, 626, 650, 656, 669, 764, 804, 878, 963, 988, 1005, 1069, 1138, 1163, 1206, 1237, 1270, 1311, 1392, 1417, 1450, 1455, 1458, 1783, 1890, 2180, 3040, 3060, 3075, 3104, 3118, 3127, 3462
Zero-point energy: 328.1 kJ/mol
Entropy at 298.15 K (vibrations below 60 cm^-1 counted as 60): 428.4 J/(mol K)
Rotational constants (GHz): 3.131, 0.644, 0.617

**Cc1nc(C[C@]23CCCC[C@H]2CCc2nocc23)ccc1Cl, C18H21ClN2O**

Harmonic vibrations (cm^-1): 16, 35, 53, 75, 95, 132, 143, 153, 179, 198, 224, 234, 245, 270, 304, 325, 333, 350, 379, 399, 416, 434, 444, 464, 482, 510, 544, 552, 575, 608, 621, 661, 673, 694, 724, 738, 785, 804, 813, 841, 843, 859, 878, 895, 906, 930, 935, 945, 961, 977, 981, 1001, 1019, 1027, 1047, 1057, 1060, 1073, 1076, 1094, 1135, 1144, 1151, 1160, 1164, 1202, 1210, 1226, 1229, 1244, 1254, 1279, 1292, 1296, 1300, 1321, 1329, 1350, 1351, 1363, 1371, 1384, 1388, 1399, 1401, 1405, 1435, 1441, 1472, 1482, 1482, 1486, 1489, 1497, 1498, 1502, 1504, 1515, 1529, 1618, 1619, 1643, 3022, 3024, 3026, 3033, 3036, 3040, 3042, 3043, 3046, 3065, 3073, 3077, 3084, 3088, 3106, 3110, 3120, 3158, 3201, 3215, 3256
Zero-point energy: 948.2 kJ/mol
Entropy at 298.15 K (vibrations below 60 cm^-1 counted as 60): 578.7 J/(mol K)
Rotational constants (GHz): 0.390, 0.191, 0.156